**Calculated geometry and vibrations (isolated molecules, Å, at the energy minimum)**

**CS(=O)(=O)[C@H](C(=O)c1c[nH]nn1)c1ncc(Br)nc1Br, C9H7Br2N5O3S**

Harmonic vibrations (cm^-1): 20, 33, 35, 54, 60, 84, 105, 112, 136, 157, 160, 170, 193, 212, 235, 280, 297, 310, 338, 352, 384, 443, 465, 479, 517, 531, 583, 600, 628, 651, 690, 711, 729, 764, 801, 827, 852, 873, 915, 924, 978, 983, 986, 997, 1037, 1074, 1093, 1123, 1154, 1165, 1177, 1241, 1256, 1284, 1288, 1329, 1350, 1350, 1374, 1383, 1440, 1448, 1470, 1494, 1555, 1570, 1587, 1760, 3067, 3072, 3169, 3204, 3211, 3298, 3659
Zero-point energy: 107.7 kcal/mol
Entropy at 298.15 K (vibrations below 60 cm^-1 counted as 60): 605.9 J/(mol K)
Rotational constants (GHz): 0.246, 0.147, 0.131

27
CS(=O)(=O)[C@H](C(=O)c1c[nH]nn1)c1ncc(Br)nc1Br
C 0.6921 -0.8977 2.9669
S 0.4721 0.7834 2.4905
O 1.7665 1.3970 2.4302
O -0.5690 1.3680 3.2775
C -0.1209 0.7565 0.7800
C -1.3954 -0.0574 0.5747
O -1.8698 -0.7970 1.4052
C -2.0365 0.1305 -0.7351
C -3.1859 -0.4524 -1.2127
N -3.3167 0.0744 -2.4400
N -2.3196 0.9352 -2.7277
N -1.5431 0.9690 -1.6918
C 0.9558 0.3238 -0.1682
N 1.0963 -0.9901 -0.3409
C 2.0428 -1.4241 -1.1674
C 2.8569 -0.5154 -1.8326
Br 4.1860 -1.1452 -3.0053
N 2.7360 0.7906 -1.6836
C 1.7956 1.2120 -0.8578
Br 1.6265 3.0701 -0.6692
H 1.1809 -0.8437 3.9375
H -0.2784 -1.3749 3.0296
H 1.3356 -1.3876 2.2417
H -0.3541 1.8107 0.6107
H -3.8720 -1.1575 -0.7828
H -4.0335 -0.0882 -3.1256
H 2.1520 -2.4898 -1.3041

**CC(C)N(C(=O)c1cc(SC#N)cnn1)c1nnn[nH]1, C10H10N8OS**

Harmonic vibrations (cm^-1): 20, 33, 42, 66, 78, 95, 105, 140, 160, 168, 202, 222, 228, 239, 246, 304, 319, 330, 375, 389, 391, 393, 447, 486, 498, 503, 553, 625, 656, 685, 712, 730, 742, 752, 760, 790, 878, 905, 915, 942, 945, 966, 1013, 1021, 1046, 1060, 1089, 1108, 1120, 1133, 1174, 1178, 1201, 1216, 1245, 1258, 1347, 1349, 1365, 1408, 1409, 1421, 1436, 1463, 1481, 1490, 1506, 1510, 1526, 1566, 1599, 1607, 1699, 2213, 3048, 3055, 3120, 3130, 3136, 3158, 3165, 3185, 3207, 3634
Zero-point energy: 134.6 kcal/mol
Entropy at 298.15 K (vibrations below 60 cm^-1 counted as 60): 580.9 J/(mol K)
Rotational constants (GHz): 0.634, 0.167, 0.147

30
CC(C)N(C(=O)c1cc(SC#N)cnn1)c1nnn[nH]1
C -0.6528 0.8717 2.5604
C -0.6999 1.0838 1.0537
C -1.3094 2.4147 0.6499
N 0.6473 0.8869 0.4417
C 0.9126 -0.0751 -0.4921
O 2.0430 -0.3963 -0.8330
C -0.2289 -0.7708 -1.1822
C -0.1251 -2.1485 -1.3831
C -1.1346 -2.7278 -2.1165
S -1.2719 -4.4434 -2.5104
C 0.0474 -5.0354 -1.6421
N 0.9533 -5.4467 -1.0431
C -2.1362 -1.8865 -2.6178
N -2.1577 -0.5774 -2.4108
N -1.2016 -0.0116 -1.6760
C 1.7035 1.6652 0.9047
N 1.5886 2.7015 1.7078
N 2.8540 3.1667 1.8793
N 3.7045 2.4621 1.2200
N 2.9988 1.5020 0.5974
H -0.1825 -0.0802 2.8063
H -0.1183 1.6735 3.0602
H -1.6759 0.8511 2.9331
H -1.3048 0.2899 0.6297
H -0.7333 3.2434 1.0522
H -1.3611 2.4894 -0.4339
H -2.3223 2.4703 1.0469
H 0.7139 -2.7017 -0.9853
H -2.9526 -2.2722 -3.2143
H 3.4019 0.8014 -0.0028

**CS(=O)(=O)[C@H]1CCN(S)C1, C5H11NO2S2**

Harmonic vibrations (cm^-1): 60, 64, 129, 189, 201, 223, 256, 288, 326, 350, 372, 424, 434, 490, 525, 634, 703, 772, 822, 869, 935, 970, 973, 988, 998, 1018, 1047, 1076, 1122, 1159, 1177, 1193, 1227, 1264, 1286, 1304, 1333, 1351, 1358, 1370, 1380, 1452, 1458, 1505, 1513, 1527, 2548, 2965, 2971, 3068, 3088, 3093, 3119, 3122, 3140, 3171, 3187
Zero-point energy: 105.2 kcal/mol
Entropy at 298.15 K (vibrations below 60 cm^-1 counted as 60): 427.9 J/(mol K)
Rotational constants (GHz): 2.075, 0.609, 0.557

21
CS(=O)(=O)[C@H]1CCN(S)C1
C 0.6247 -1.8956 -1.1865
S 1.8102 -0.6728 -0.7159
O 2.6927 -1.2672 0.2471
O 2.3429 -0.0854 -1.9121
C 0.8840 0.5947 0.1331
C -0.1466 1.3043 -0.7729
C -1.4726 1.1388 -0.0299
N -1.2641 -0.0858 0.7424
S -2.4895 -0.5227 1.8168
C 0.0755 0.0456 1.3093
H -0.0989 -1.4664 -1.8720
H 0.1357 -2.2916 -0.3021
H 1.2078 -2.6674 -1.6842
H 1.6829 1.2571 0.4655
H -0.1824 0.8362 -1.7543
H 0.1136 2.3480 -0.9250
H -2.3352 1.0301 -0.6818
H -1.6487 1.9906 0.6421
H -2.4565 0.5401 2.6560
H 0.0852 0.7744 2.1315
H 0.4395 -0.9049 1.6928

**CC(C)c1cc(O)cc(C#N)c1, C10H11NO**

Harmonic vibrations (cm^-1): 30, 97, 116, 155, 202, 228, 235, 260, 284, 319, 354, 392, 414, 455, 472, 523, 572, 619, 622, 634, 705, 862, 867, 890, 906, 934, 952, 976, 1001, 1014, 1095, 1141, 1161, 1177, 1199, 1222, 1298, 1344, 1351, 1351, 1381, 1405, 1425, 1480, 1493, 1498, 1510, 1513, 1528, 1647, 1658, 2281, 3035, 3036, 3043, 3109, 3114, 3119, 3121, 3191, 3192, 3202, 3840
Zero-point energy: 117.6 kcal/mol
Entropy at 298.15 K (vibrations below 60 cm^-1 counted as 60): 440.1 J/(mol K)
Rotational constants (GHz): 1.101, 0.721, 0.480

23
CC(C)c1cc(O)cc(C#N)c1
C -1.5671 1.8834 0.9275
C -1.3198 1.0693 -0.3410
C -2.5252 0.1888 -0.6646
C -0.0569 0.2480 -0.2271
C 1.0051 0.4677 -1.0956
C 2.1750 -0.2836 -1.0010
O 3.1641 -0.0019 -1.8911
C 2.3000 -1.2693 -0.0350
C 1.2314 -1.4906 0.8375
C 1.3500 -2.5099 1.8411
N 1.4483 -3.3342 2.6487
C 0.0619 -0.7433 0.7494
H -2.4527 2.5077 0.8108
H -0.7188 2.5275 1.1543
H -1.7306 1.2275 1.7831
H -1.1754 1.7655 -1.1700
H -3.4160 0.8015 -0.8008
H -2.3606 -0.3879 -1.5736
H -2.7232 -0.5115 0.1475
H 0.9416 1.2283 -1.8621
H 3.9123 -0.5804 -1.7277
H 3.2014 -1.8608 0.0495
H -0.7448 -0.9417 1.4401

**CCc1cnnn1C, C5H9N3**

Harmonic vibrations (cm^-1): 60, 94, 176, 200, 219, 294, 302, 484, 630, 648, 709, 749, 799, 846, 972, 1013, 1040, 1090, 1118, 1140, 1156, 1187, 1287, 1299, 1305, 1338, 1374, 1422, 1451, 1486, 1499, 1504, 1508, 1516, 1519, 1604, 3027, 3050, 3057, 3059, 3127, 3130, 3133, 3176, 3276
Zero-point energy: 90.2 kcal/mol
Entropy at 298.15 K (vibrations below 60 cm^-1 counted as 60): 371.1 J/(mol K)
Rotational constants (GHz): 3.456, 1.823, 1.221

17
CCc1cnnn1C
C 2.0971 -1.0731 0.0751
C 0.9310 -0.3414 -0.5741
C -0.1394 -0.0119 0.4090
C -0.2748 -0.2324 1.7591
N -1.4661 0.2742 2.1744
N -2.0770 0.7981 1.1522
N -1.2831 0.6311 0.0783
C -1.7038 1.1134 -1.2149
H 1.7632 -2.0028 0.5326
H 2.5561 -0.4607 0.8496
H 2.8581 -1.3126 -0.6643
H 1.2866 0.5780 -1.0457
H 0.5105 -0.9537 -1.3756
H 0.3992 -0.7166 2.4417
H -1.7453 0.2944 -1.9296
H -2.6931 1.5393 -1.0889
H -1.0193 1.8767 -1.5790